**Calculated enthalpies of homolysis (isolated molecules, 298.15 K, some bonds left out, ±2 kJ/mol)**

**COC1=CC1C(N)=O**

bond	radicals formed	enthalpy of homolysis (kJ/mol)
C-O	C[O] + NC(=O)C1[C]=C1	409.4
C-C	COC1=C[CH]1 + N[C]=O	361.8
C-N	COC1=CC1[C]=O + [NH2]	411.6
C-H	[CH2]OC1=CC1C(N)=O + [H]	416.6
C-H	COC1=[C]C1C(N)=O + [H]	468.9
C-H	COC1=C[C]1C(N)=O + [H]	396.2
N-H	COC1=CC1C([NH])=O + [H]	466.4

**COC1=CC1CCl**

bond	radicals formed	enthalpy of homolysis (kJ/mol)
C-O	C[O] + ClCC1[C]=C1	409.4
C-C	COC1=C[CH]1 + [CH2]Cl	362.6
C-Cl	[CH2]C1C=C1OC + [Cl]	342.2
C-H	[CH2]OC1=CC1CCl + [H]	416.1
C-H	COC1=[C]C1CCl + [H]	470.1
C-H	COC1=C[C]1CCl + [H]	409.2
C-H	COC1=CC1[CH]Cl + [H]	398.9

**COC1=CC1c1ccc(Cl)cc1**

bond	radicals formed	enthalpy of homolysis (kJ/mol)
C-O	C[O] + Clc1ccc(C2[C]=C2)cc1	398.0
C-C	COC1=C[CH]1 + Clc1cc[c]cc1	430.7
C-Cl	COC1=CC1c1cc[c]cc1 + [Cl]	407.4
C-H	[CH2]OC1=CC1c1ccc(Cl)cc1 + [H]	415.6
C-H	COC1=[C]C1c1ccc(Cl)cc1 + [H]	459.9
C-H	COC1=C[C]1c1ccc(Cl)cc1 + [H]	371.9
C-H	COC1=CC1c1[c]cc(Cl)cc1 + [H]	472.7
C-H	COC1=CC1c1c[c]c(Cl)cc1 + [H]	477.5

**COC1=CC1c1ccc(N)cc1**

bond	radicals formed	enthalpy of homolysis (kJ/mol)
C-O	C[O] + Nc1ccc(C2[C]=C2)cc1	391.5
C-C	COC1=C[CH]1 + Nc1cc[c]cc1	428.4
C-N	COC1=CC1c1cc[c]cc1 + [NH2]	433.6
C-H	[CH2]OC1=CC1c1ccc(N)cc1 + [H]	414.6
C-H	COC1=[C]C1c1ccc(N)cc1 + [H]	454.4
C-H	COC1=C[C]1c1ccc(N)cc1 + [H]	376.7
C-H	COC1=CC1c1[c]cc(N)cc1 + [H]	471.0
C-H	COC1=CC1c1c[c]c(N)cc1 + [H]	472.4
N-H	COC1=CC1c1ccc([NH])cc1 + [H]	372.1

**COCC1=CC1CC(=O)O**

bond	radicals formed	enthalpy of homolysis (kJ/mol)
C-O	[CH3] + [O]CC1=CC1CC(=O)O	349.2
C-O	C[O] + [CH2]C1=CC1CC(=O)O	288.6
C-C	[CH2]OC + O=C(O)CC1[C]=C1	404.1
C-C	COCC1=C[CH]1 + [CH2]C(=O)O	362.1
C-C	[CH2]C1C=C1COC + O=[C]O	372.7
C-O	COCC1=CC1C[C]=O + [OH]	456.4
C-H	[CH2]OCC1=CC1CC(=O)O + [H]	401.6
C-H	CO[CH]C1=CC1CC(=O)O + [H]	338.2
C-H	COCC1=[C]C1CC(=O)O + [H]	454.3
C-H	COCC1=C[C]1CC(=O)O + [H]	411.8
C-H	COCC1=CC1[CH]C(=O)O + [H]	376.3
O-H	COCC1=CC1CC([O])=O + [H]	455.2

**COCC1=CC1N**

bond	radicals formed	enthalpy of homolysis (kJ/mol)
C-O	[CH3] + NC1C=C1C[O]	351.0
C-O	C[O] + [CH2]C1=CC1N	292.1
C-C	[CH2]OC + NC1[C]=C1	375.2
C-N	COCC1=C[CH]1 + [NH2]	368.8
C-H	[CH2]OCC1=CC1N + [H]	402.6
C-H	CO[CH]C1=CC1N + [H]	337.7
C-H	COCC1=[C]C1N + [H]	426.6
C-H	COCC1=C[C]1N + [H]	403.8
N-H	COCC1=CC1[NH] + [H]	397.2

**COCC1C=C1**

bond	radicals formed	enthalpy of homolysis (kJ/mol)
C-O	[CH3] + [O]CC1C=C1	348.3
C-O	C[O] + [CH2]C1C=C1	339.4
C-C	[CH2]OC + [CH]1C=C1	364.0
C-H	[CH2]OCC1C=C1 + [H]	401.5
C-H	CO[CH]C1C=C1 + [H]	386.4
C-H	COC[C]1C=C1 + [H]	418.1
C-H	COCC1[C]=C1 + [H]	453.3

**COc1ccc(C2=CC2)cc1**

bond	radicals formed	enthalpy of homolysis (kJ/mol)
C-O	[CH3] + [O]c1ccc(C2=CC2)cc1	259.3
C-O	C[O] + [c]1ccc(C2=CC2)cc1	428.0
C-C	COc1cc[c]cc1 + [C]1=CC1	499.2
C-H	[CH2]Oc1ccc(C2=CC2)cc1 + [H]	409.0
C-H	COc1[c]cc(C2=CC2)cc1 + [H]	471.2
C-H	COc1c[c]c(C2=CC2)cc1 + [H]	474.6
C-H	COc1ccc(C2=[C]C2)cc1 + [H]	458.1
C-H	COc1ccc(C2=C[CH]2)cc1 + [H]	412.8